Calculated effects of one substituent (gas phase, 298.15 K, from a machine-learned potential, ±2 kJ/mol)

Bond dissociation enthalpy:

substituent     molecule                                product                                         bond dissociation enthalpy (kJ/mol)
4-cyanophenyl   N#Cc1ccc(-c2cc([N+](=O)[O-])[nH]n2)cc1  N#Cc1ccc(-c2[c]c([N+](=O)[O-])[nH]n2)cc1 + [H]  511
vinyl           C=Cc1cc([N+](=O)[O-])[nH]n1             C=Cc1[c]c([N+](=O)[O-])[nH]n1 + [H]             511
H               O=[N+]([O-])c1ccn[nH]1                  O=[N+]([O-])c1[c]cn[nH]1 + [H]                  513
isopropyl       CC(C)c1cc([N+](=O)[O-])[nH]n1           CC(C)c1[c]c([N+](=O)[O-])[nH]n1 + [H]           510
methylthio      CSc1cc([N+](=O)[O-])[nH]n1              CSc1[c]c([N+](=O)[O-])[nH]n1 + [H]              515
hydroxy         O=[N+]([O-])c1cc(O)n[nH]1               O=[N+]([O-])c1[c]c(O)n[nH]1 + [H]               518
methylsulfonyl  CS(=O)(=O)c1cc([N+](=O)[O-])[nH]n1      CS(=O)(=O)c1[c]c([N+](=O)[O-])[nH]n1 + [H]      522
dimethylamino   CN(C)c1cc([N+](=O)[O-])[nH]n1           CN(C)c1[c]c([N+](=O)[O-])[nH]n1 + [H]           509

Deprotonation enthalpy:

substituent      molecule            product                 deprotonation enthalpy (kJ/mol)
carbamoyl        CC(O)CC(N)=O        CC(O)[CH-]C(N)=O        1536
carboxy          CC(O)CC(=O)O        CC(O)[CH-]C(=O)O        1512
cyano            CC(O)CC#N           CC(O)[CH-]C#N           1526
acetyl           CC(=O)CC(C)O        CC(=O)[CH-]C(C)O        1497
methoxycarbonyl  COC(=O)CC(C)O       COC(=O)[CH-]C(C)O       1525
formyl           CC(O)CC=O           CC(O)[CH-]C=O           1486
methylsulfonyl   CC(O)CS(C)(=O)=O    CC(O)[CH-]S(C)(=O)=O    1510
nitro            CC(O)C[N+](=O)[O-]  CC(O)[CH-][N+](=O)[O-]  1452

Loss of hydrogen from the alcohol:

substituent      molecule                   product                              reaction enthalpy (kJ/mol)
fluoro           O=C(OCBr)C(O)F             O=C(F)C(=O)OCBr + [H][H]             71
cyano            N#CC(O)C(=O)OCBr           N#CC(=O)C(=O)OCBr + [H][H]           115
acetamido        CC(=O)NC(O)C(=O)OCBr       CC(=O)NC(=O)C(=O)OCBr + [H][H]       55
dimethylamino    CN(C)C(O)C(=O)OCBr         CN(C)C(=O)C(=O)OCBr + [H][H]         28
ethynyl          C#CC(O)C(=O)OCBr           C#CC(=O)C(=O)OCBr + [H][H]           96
benzyl           O=C(OCBr)C(O)Cc1ccccc1     O=C(Cc1ccccc1)C(=O)OCBr + [H][H]     100
nitro            O=C(OCBr)C(O)[N+](=O)[O-]  O=C(OCBr)C(=O)[N+](=O)[O-] + [H][H]  124
trifluoromethyl  O=C(OCBr)C(O)C(F)(F)F      O=C(OCBr)C(=O)C(F)(F)F + [H][H]      130